Computed bond lengths and angles (isolated molecules, atoms numbered as in the SMILES, hydrogens last)

C=C[C@H](S/C=C/[N+](=O)[O-])c1ccc(F)cc1:

bond: length (Å)
C1=C2: 1.332
C2-C3: 1.494
C3-S4: 1.841
S4-C5: 1.727
C5=C6: 1.334
C6-N7: 1.447
N7=O8: 1.226
N7-O9: 1.224
C3-C10: 1.508
C10:C11: 1.396
C11:C12: 1.389
C12:C13: 1.384
C13-F14: 1.341
C13:C15: 1.382
C15:C16: 1.390
C16:C10: 1.392

angle: value (degrees)
C1-C2-C3: 123.0
C2-C3-S4: 111.0
C2-C3-C10: 113.3
S4-C3-C10: 106.2
C3-S4-C5: 100.4
S4-C5-C6: 123.5
C5-C6-N7: 119.3
C6-N7-O8: 115.8
C6-N7-O9: 119.3
O8-N7-O9: 124.9
C3-C10-C11: 121.0
C3-C10-C16: 119.9
C11-C10-C16: 119.1
C10-C11-C12: 120.8

C=C[C@H](S/C=C\[N+](=O)[O-])c1ccc(F)cc1:

bond: length (Å)
C1=C2: 1.333
C2-C3: 1.494
C3-S4: 1.843
S4-C5: 1.722
C5=C6: 1.340
C6-N7: 1.433
N7=O8: 1.230
N7-O9: 1.225
C3-C10: 1.509
C10:C11: 1.393
C11:C12: 1.390
C12:C13: 1.382
C13-F14: 1.341
C13:C15: 1.383
C15:C16: 1.389
C16:C10: 1.396

angle: value (degrees)
C1-C2-C3: 123.2
C2-C3-S4: 111.7
C2-C3-C10: 112.7
S4-C3-C10: 106.2
C3-S4-C5: 98.9
S4-C5-C6: 128.1
C5-C6-N7: 122.1
C6-N7-O8: 117.8
C6-N7-O9: 117.2
O8-N7-O9: 125.0
C3-C10-C11: 120.0
C3-C10-C16: 120.9
C11-C10-C16: 119.1
C10-C11-C12: 121.0

COC(=O)CNC(=O)c1cccc(Br)c1:

bond: length (Å)
C1-O2: 1.435
O2-C3: 1.332
C3=O4: 1.206
C3-C5: 1.506
C5-N6: 1.436
N6-C7: 1.353
C7=O8: 1.221
C7-C9: 1.498
C9:C10: 1.393
C10:C11: 1.388
C11:C12: 1.392
C12:C13: 1.388
C13-Br14: 1.889
C13:C15: 1.388
C15:C9: 1.395

angle: value (degrees)
C1-O2-C3: 114.6
O2-C3-O4: 124.5
O2-C3-C5: 111.2
O4-C3-C5: 124.4
C3-C5-N6: 108.6
C5-N6-C7: 120.1
N6-C7-O8: 121.8
N6-C7-C9: 116.4
O8-C7-C9: 121.8
C7-C9-C10: 117.4
C7-C9-C15: 122.6
C10-C9-C15: 120.0
C9-C10-C11: 120.1
C10-C11-C12: 120.5

O=C(O)[C@H]1C[C@H](Cc2ccccc2)CO1:

bond: length (Å)
O1=C2: 1.199
C2-O3: 1.337
C2-C4: 1.528
C4-C5: 1.523
C5-C6: 1.526
C6-C7: 1.524
C7-C8: 1.506
C8:C9: 1.393
C9:C10: 1.392
C10:C11: 1.390
C11:C12: 1.392
C12:C13: 1.389
C6-C14: 1.521
C14-O15: 1.438
O15-C4: 1.432
C13:C8: 1.396

angle: value (degrees)
O1-C2-O3: 123.0
O1-C2-C4: 122.5
O3-C2-C4: 114.5
C2-C4-C5: 111.8
C2-C4-O15: 109.7
C5-C4-O15: 106.5
C4-C5-C6: 102.0
C5-C6-C7: 114.5
C5-C6-C14: 100.9
C7-C6-C14: 113.9
C6-C7-C8: 112.3
C7-C8-C9: 121.1
C7-C8-C13: 120.2
C9-C8-C13: 118.6

OCCC=C=CCF:

bond: length (Å)
O1-C2: 1.411
C2-C3: 1.527
C3-C4: 1.504
C4=C5: 1.308
C5=C6: 1.307
C6-C7: 1.498
C7-F8: 1.385

angle: value (degrees)
O1-C2-C3: 112.3
C2-C3-C4: 110.5
C3-C4-C5: 123.4
C4-C5-C6: 176.9
C5-C6-C7: 122.6
C6-C7-F8: 110.7

CS[C@]1(OC[C@]23CCC[C@H]2CNCN3)CCC[C@H](C)C1:

bond: length (Å)
C1-S2: 1.806
S2-C3: 1.838
C3-O4: 1.417
O4-C5: 1.413
C5-C6: 1.523
C6-C7: 1.545
C7-C8: 1.541
C8-C9: 1.528
C9-C10: 1.525
C10-C11: 1.521
C11-N12: 1.460
N12-C13: 1.457
C13-N14: 1.449
C3-C15: 1.527
C15-C16: 1.527
C16-C17: 1.524
C17-C18: 1.526
C18-C19: 1.521
C18-C20: 1.527
C20-C3: 1.527
C10-C6: 1.548
N14-C6: 1.475

angle: value (degrees)
C1-S2-C3: 105.0
S2-C3-O4: 111.8
S2-C3-C15: 112.4
S2-C3-C20: 105.9
O4-C3-C15: 111.7
O4-C3-C20: 104.5
C15-C3-C20: 110.0
C3-O4-C5: 116.9
O4-C5-C6: 108.5
C5-C6-C7: 111.8
C5-C6-C10: 113.1
C5-C6-N14: 106.6
C7-C6-C10: 104.3
C7-C6-N14: 108.6